# Calculated effects of one substituent (isolated molecules, 298.15 K, from a machine-learned potential, ±3 kJ/mol)

## Bond dissociation enthalpy

substituent: molecule | product | bond dissociation enthalpy (kJ/mol)
- benzyl: Oc1cc(Cc2ccccc2)[nH]n1 | Oc1[c]c(Cc2ccccc2)[nH]n1 + [H] | 509
- cyclopropyl: Oc1cc(C2CC2)[nH]n1 | Oc1[c]c(C2CC2)[nH]n1 + [H] | 507
- trifluoromethyl: Oc1cc(C(F)(F)F)[nH]n1 | Oc1[c]c(C(F)(F)F)[nH]n1 + [H] | 514
- methylthio: CSc1cc(O)n[nH]1 | CSc1[c]c(O)n[nH]1 + [H] | 510
- isopropyl: CC(C)c1cc(O)n[nH]1 | CC(C)c1[c]c(O)n[nH]1 + [H] | 508
- tert-butyl: CC(C)(C)c1cc(O)n[nH]1 | CC(C)(C)c1[c]c(O)n[nH]1 + [H] | 508
- formyl: O=Cc1cc(O)n[nH]1 | O=Cc1[c]c(O)n[nH]1 + [H] | 511
- mercapto: Oc1cc(S)[nH]n1 | Oc1[c]c(S)[nH]n1 + [H] | 512

- benzyl: O=[N+]([O-])c1cscc1Cc1ccccc1 | O=[N+]([O-])c1cs[c]c1Cc1ccccc1 + [H] | 497
- methoxy: COc1cscc1[N+](=O)[O-] | COc1[c]scc1[N+](=O)[O-] + [H] | 497
- trifluoromethyl: O=[N+]([O-])c1cscc1C(F)(F)F | O=[N+]([O-])c1cs[c]c1C(F)(F)F + [H] | 500
- methyl: Cc1cscc1[N+](=O)[O-] | Cc1[c]scc1[N+](=O)[O-] + [H] | 495
- H: O=[N+]([O-])c1ccsc1 | O=[N+]([O-])c1c[c]sc1 + [H] | 495
- dimethylamino: CN(C)c1cscc1[N+](=O)[O-] | CN(C)c1[c]scc1[N+](=O)[O-] + [H] | 485
- vinyl: C=Cc1cscc1[N+](=O)[O-] | C=Cc1[c]scc1[N+](=O)[O-] + [H] | 495
- hydroxy: O=[N+]([O-])c1cscc1O | O=[N+]([O-])c1cs[c]c1O + [H] | 504

## Proton affinity

substituent: molecule | product | proton affinity (kJ/mol)
- acetyl: CC(=O)c1cccc(C(=O)OCC#N)c1 | CC(=O)c1cccc(C(=[OH+])OCC#N)c1 | 804
- methoxy: COc1cccc(C(=O)OCC#N)c1 | COc1cccc(C(=[OH+])OCC#N)c1 | 815
- fluoro: N#CCOC(=O)c1cccc(F)c1 | N#CCOC(=[OH+])c1cccc(F)c1 | 791
- cyano: N#CCOC(=O)c1cccc(C#N)c1 | N#CCOC(=[OH+])c1cccc(C#N)c1 | 771
- methyl: Cc1cccc(C(=O)OCC#N)c1 | Cc1cccc(C(=[OH+])OCC#N)c1 | 815
- phenyl: N#CCOC(=O)c1cccc(-c2ccccc2)c1 | N#CCOC(=[OH+])c1cccc(-c2ccccc2)c1 | 817
- tert-butyl: CC(C)(C)c1cccc(C(=O)OCC#N)c1 | CC(C)(C)c1cccc(C(=[OH+])OCC#N)c1 | 822
- dimethylamino: CN(C)c1cccc(C(=O)OCC#N)c1 | CN(C)c1cccc(C(=[OH+])OCC#N)c1 | 836